Calculated bonds broken and formed (gas phase, 298.15 K, bond dissociation enthalpies in kJ/mol, from a machine-learned potential, ±3 kJ/mol)

CC(C)(C)c1cc2ccccc2o1 + hydrogen chloride (Cl) -> Clc1cc2ccccc2o1 + isobutane (CC(C)C); broken C-C in CC(C)(C)c1cc2ccccc2o1 461, Cl-H in hydrogen chloride (Cl) 431; formed C-Cl in Clc1cc2ccccc2o1 424, C-H in isobutane (CC(C)C) 405; ΔH 892 - 829 = 63 kJ/mol

CC(C)(C)c1cc(-c2ccccc2)ccc1S + hydrogen fluoride (F) -> fluorobenzene (Fc1ccccc1) + CC(C)(C)c1ccccc1S; broken C-C in CC(C)(C)c1cc(-c2ccccc2)ccc1S 497, F-H in hydrogen fluoride (F) 570; formed C-F in fluorobenzene (Fc1ccccc1) 530, C-H in CC(C)(C)c1ccccc1S 473; ΔH 1067 - 1003 = 64 kJ/mol